Conformers of O=C(/C=C\c1ccncc1)OCCCl (calculated, isolated molecules, atoms numbered as in the SMILES, hydrogens last, ±0.004 eV):

{"conformer": "1", "shape": "O1-C2-C3-C4 -174°; C3-C4-C5-C6 50°; O1-C2-O11-C12 0°; C2-O11-C12-C13 75°; O11-C12-C13-Cl14 62°", "relative_energy_ev": 0.000}
{"conformer": "2", "shape": "O1-C2-C3-C4 -4°; C3-C4-C5-C6 38°; O1-C2-O11-C12 -1°; C2-O11-C12-C13 81°; O11-C12-C13-Cl14 175°", "relative_energy_ev": 0.004}
{"conformer": "3", "shape": "O1-C2-C3-C4 1°; C3-C4-C5-C6 144°; O1-C2-O11-C12 -1°; C2-O11-C12-C13 -78°; O11-C12-C13-Cl14 -62°", "relative_energy_ev": 0.005}
{"conformer": "4", "shape": "O1-C2-C3-C4 1°; C3-C4-C5-C6 143°; O1-C2-O11-C12 0°; C2-O11-C12-C13 79°; O11-C12-C13-Cl14 63°", "relative_energy_ev": 0.008}
{"conformer": "5", "shape": "O1-C2-C3-C4 169°; C3-C4-C5-C6 86°; O1-C2-O11-C12 0°; C2-O11-C12-C13 172°; O11-C12-C13-Cl14 -68°", "relative_energy_ev": 0.021}